## Calculated bond strengths (isolated molecules, 298.15 K, ±0.4 kcal/mol)

### C=CC(O)C(O)CN

| bond | radicals formed | bond dissociation enthalpy (kcal/mol) |
| --- | --- | --- |
| C-C | C=C[CH]O + NC[CH]O | 69.0 |
| C-H | C=C[C](O)C(O)CN + hydrogen atom, [H] | 79.5 |
| C-C | C=CC(O)[CH]O + [CH2]N | 82.4 |
| C-O | C=C[CH]C(O)CN + hydroxyl radical, [OH] | 84.5 |
| C-N | [CH2]C(O)C(O)C=C + amino radical, [NH2] | 89.0 |
| C-H | C=CC(O)C(O)[CH]N + hydrogen atom, [H] | 93.0 |
| C-H | C=CC(O)[C](O)CN + hydrogen atom, [H] | 94.5 |
| C-C | vinyl radical, [CH]=C + NCC(O)[CH]O | 97.1 |
| C-O | C=CC(O)[CH]CN + hydroxyl radical, [OH] | 98.8 |
| N-H | C=CC(O)C(O)C[NH] + hydrogen atom, [H] | 100.9 |
| O-H | C=CC([O])C(O)CN + hydrogen atom, [H] | 106.9 |
| O-H | C=CC(O)C([O])CN + hydrogen atom, [H] | 107.8 |
| C-H | C=[C]C(O)C(O)CN + hydrogen atom, [H] | 109.6 |
| C-H | [CH]=CC(O)C(O)CN + hydrogen atom, [H] | 111.7 |

### NCOCBr

| bond | radicals formed | bond dissociation enthalpy (kcal/mol) |
| --- | --- | --- |
| C-Br | [CH2]OCN + bromine atom, [Br] | 69.1 |
| C-O | [CH2]N + [O]CBr | 84.6 |
| C-O | NC[O] + [CH2]Br | 86.9 |
| C-N | amino radical, [NH2] + [CH2]OCBr | 90.1 |
| C-H | N[CH]OCBr + hydrogen atom, [H] | 96.6 |
| C-H | NCO[CH]Br + hydrogen atom, [H] | 96.7 |
| N-H | [NH]COCBr + hydrogen atom, [H] | 102.2 |

### SC1CCCCO1

| bond | radicals formed | bond dissociation enthalpy (kcal/mol) |
| --- | --- | --- |
| C-S | sulfanyl radical, [SH] + [CH]1CCCCO1 | 72.7 |
| S-H | [S]C1CCCCO1 + hydrogen atom, [H] | 87.6 |
| C-H | S[C]1CCCCO1 + hydrogen atom, [H] | 92.7 |
| C-H | SC1CCC[CH]O1 + hydrogen atom, [H] | 96.9 |
| C-H | SC1[CH]CCCO1 + hydrogen atom, [H] | 98.8 |
| C-H | SC1C[CH]CCO1 + hydrogen atom, [H] | 99.1 |
| C-H | SC1CC[CH]CO1 + hydrogen atom, [H] | 100.1 |

### NCN

| bond | radicals formed | bond dissociation enthalpy (kcal/mol) |
| --- | --- | --- |
| C-N | amino radical, [NH2] + [CH2]N | 81.9 |
| C-H | N[CH]N + hydrogen atom, [H] | 91.8 |
| N-H | [NH]CN + hydrogen atom, [H] | 99.8 |